Relaxed molecules, calculated positions (Å). Atoms in the order of the SMILES, hydrogens last

COc1ccc(/C(C[SiH3])=N\O)cc1:

atom	x (Å)	y (Å)	z (Å)
C1	-2.340	-2.032	3.104
O2	-2.677	-1.427	1.869
C3	-1.649	-1.034	1.076
C4	-2.010	-0.443	-0.136
C5	-1.032	0.002	-1.006
C6	0.327	-0.148	-0.705
C7	1.352	0.385	-1.632
C8	1.171	1.768	-2.185
Si9	1.342	3.102	-0.868
N10	2.431	-0.208	-1.996
O11	2.562	-1.493	-1.439
C12	0.672	-0.745	0.505
C13	-0.303	-1.180	1.398
H14	-3.282	-2.269	3.586
H15	-1.770	-1.348	3.735
H16	-1.767	-2.948	2.950
H17	-3.059	-0.342	-0.373
H18	-1.332	0.459	-1.938
H19	1.918	1.939	-2.960
H20	0.186	1.869	-2.645
H21	2.686	3.031	-0.263
H22	0.326	2.930	0.188
H23	1.160	4.426	-1.496
H24	3.368	-1.801	-1.859
H25	1.712	-0.870	0.758
H26	0.002	-1.629	2.331

C#CCNC(=O)CC(C)(C)C:

atom	x (Å)	y (Å)	z (Å)
C1	3.855	0.556	-0.975
C2	2.956	0.208	-1.696
C3	1.847	-0.242	-2.545
N4	0.739	-0.771	-1.775
C5	-0.316	0.035	-1.441
O6	-0.470	1.136	-1.938
C7	-1.268	-0.546	-0.424
C8	-1.066	0.016	0.998
C9	-1.371	1.512	1.034
C10	-2.034	-0.717	1.923
C11	0.366	-0.228	1.469
H12	4.647	0.877	-0.344
H13	1.456	0.598	-3.115
H14	2.203	-0.998	-3.243
H15	0.912	-1.575	-1.199
H16	-2.280	-0.315	-0.759
H17	-1.164	-1.634	-0.392
H18	-2.398	1.705	0.720
H19	-1.250	1.888	2.051
H20	-0.712	2.071	0.374
H21	-1.834	-1.790	1.931
H22	-3.067	-0.566	1.606
H23	-1.937	-0.348	2.945
H24	1.091	0.305	0.852
H25	0.484	0.116	2.498
H26	0.612	-1.292	1.446

NC/C=C\[C@@H]([SiH3])C=O:

atom	x (Å)	y (Å)	z (Å)
N1	1.753	0.233	2.333
C2	1.727	-0.384	1.004
C3	1.438	0.573	-0.115
C4	0.391	0.541	-0.947
C5	-0.706	-0.479	-0.948
Si6	-2.005	0.056	0.330
C7	-1.394	-0.619	-2.272
O8	-1.372	0.210	-3.150
H9	0.882	0.722	2.495
H10	2.482	0.934	2.374
H11	2.700	-0.852	0.844
H12	0.995	-1.190	1.027
H13	2.152	1.382	-0.234
H14	0.284	1.317	-1.695
H15	-0.374	-1.471	-0.632
H16	-3.180	-0.838	0.279
H17	-1.384	-0.025	1.665
H18	-2.412	1.440	0.037
H19	-1.978	-1.549	-2.394

C[C@@H](C#N)CC#N:

atom	x (Å)	y (Å)	z (Å)
C1	-0.139	0.244	1.386
C2	0.590	-0.002	0.067
C3	1.444	-1.191	0.163
N4	2.096	-2.141	0.237
C5	-0.382	-0.195	-1.110
C6	-1.191	1.004	-1.319
N7	-1.814	1.968	-1.457
H8	-0.771	-0.607	1.635
H9	-0.764	1.132	1.301
H10	0.572	0.392	2.194
H11	1.238	0.846	-0.156
H12	0.166	-0.413	-2.026
H13	-1.044	-1.038	-0.911

CO/C(CC1CCC1)=N\C[N+](=O)[O-]:

atom	x (Å)	y (Å)	z (Å)
C1	-1.827	-0.136	-1.875
O2	-1.773	0.121	-0.473
C3	-1.011	-0.650	0.333
C4	-0.067	-1.652	-0.255
C5	1.310	-1.048	-0.552
C6	1.464	0.358	-1.186
C7	2.706	0.567	-0.292
C8	2.169	-0.550	0.630
N9	-1.057	-0.481	1.596
C10	-1.939	0.538	2.062
N11	-1.455	1.945	1.744
O12	-0.353	2.101	1.255
O13	-2.234	2.837	2.037
H14	-2.448	0.652	-2.286
H15	-2.287	-1.102	-2.076
H16	-0.837	-0.091	-2.324
H17	0.052	-2.440	0.486
H18	-0.489	-2.099	-1.154
H19	1.880	-1.772	-1.136
H20	0.663	1.026	-0.872
H21	1.593	0.420	-2.266
H22	2.842	1.553	0.144
H23	3.621	0.265	-0.800
H24	1.536	-0.138	1.414
H25	2.878	-1.252	1.062
H26	-2.938	0.503	1.634
H27	-2.001	0.524	3.147

NCNC(=O)NC(F)F:

atom	x (Å)	y (Å)	z (Å)
N1	1.650	1.100	-0.418
C2	0.883	1.328	0.799
N3	-0.533	1.248	0.514
C4	-1.189	0.068	0.241
O5	-2.385	-0.064	0.395
N6	-0.354	-0.930	-0.216
C7	-0.902	-2.145	-0.649
F8	-0.912	-2.224	-2.007
F9	-0.121	-3.174	-0.235
H10	1.494	1.851	-1.079
H11	2.639	1.061	-0.214
H12	1.188	0.565	1.519
H13	1.050	2.307	1.252
H14	-1.133	1.914	0.967
H15	0.542	-0.640	-0.596
H16	-1.913	-2.266	-0.276

CC#C/C=[O+]/[O-]:

atom	x (Å)	y (Å)	z (Å)
C1	0.098	-1.346	1.799
C2	0.105	-0.466	0.642
C3	0.095	0.265	-0.324
C4	0.151	1.117	-1.434
O5	-0.940	1.377	-2.061
O6	-0.848	2.198	-3.118
H7	0.600	-2.283	1.567
H8	0.612	-0.878	2.636
H9	-0.924	-1.567	2.100
H10	1.051	1.582	-1.810

[N-]=[N+]=NCC1CCC1:

atom	x (Å)	y (Å)	z (Å)
N1	-3.375	0.460	0.948
N2	-2.463	-0.091	1.342
N3	-1.534	-0.684	1.896
C4	-0.488	-1.169	0.975
C5	0.383	-0.055	0.449
C6	1.468	-0.412	-0.592
C7	1.169	0.936	-1.286
C8	-0.204	0.939	-0.581
H9	0.101	-1.875	1.558
H10	-0.946	-1.715	0.144
H11	0.826	0.491	1.284
H12	2.478	-0.600	-0.236
H13	1.145	-1.249	-1.212
H14	1.812	1.725	-0.898
H15	1.186	0.964	-2.372
H16	-0.959	0.449	-1.199
H17	-0.601	1.883	-0.219